**Conformers, calculated (isolated molecules, atoms numbered as in the SMILES, hydrogens last, ±0.4 kJ/mol)**

C=C[C@H](O/C=C\CO)c1ccc(C)cc1

| conformer | shape | energy above the lowest (kJ/mol) |
| --- | --- | --- |
| 1 | C1-C2-C3-O4 -1°; C2-C3-O4-C5 170°; C3-O4-C5-C6 128°; C5-C6-C7-O8 -111°; C6-C7-O8-H24 61° | 0.0 |
| 2 | C1-C2-C3-O4 -124°; C2-C3-O4-C5 169°; C3-O4-C5-C6 133°; C5-C6-C7-O8 -109°; C6-C7-O8-H24 55° | 3.1 |
| 3 | C1-C2-C3-O4 2°; C2-C3-O4-C5 172°; C3-O4-C5-C6 -172°; C5-C6-C7-O8 122°; C6-C7-O8-H24 -55° | 5.0 |
| 4 | C1-C2-C3-O4 -123°; C2-C3-O4-C5 170°; C3-O4-C5-C6 157°; C5-C6-C7-O8 -89°; C6-C7-O8-H24 -49° | 8.2 |

c1ncc(/N=N/c2cnon2)nn1

| conformer | shape | energy above the lowest (kJ/mol) |
| --- | --- | --- |
| 1 | C3-C4-N5-N6 -3°; N5-N6-C7-C8 0° | 0.0 |
| 2 | C3-C4-N5-N6 146°; N5-N6-C7-C8 -4° | 8.8 |

COc1ccc(CC(=O)N(C)CS(C)(=O)=O)cc1

| conformer | shape | energy above the lowest (kJ/mol) |
| --- | --- | --- |
| 1 | C1-O2-C3-C4 180°; C5-C6-C7-C8 126°; C6-C7-C8-O9 92°; C7-C8-N10-C11 -1°; C8-N10-C12-S13 -100° | 0.0 |
| 2 | C1-O2-C3-C4 0°; C5-C6-C7-C8 -61°; C6-C7-C8-O9 95°; C7-C8-N10-C11 4°; C8-N10-C12-S13 -96° | 1.0 |
| 3 | C1-O2-C3-C4 180°; C5-C6-C7-C8 43°; C6-C7-C8-O9 -110°; C7-C8-N10-C11 0°; C8-N10-C12-S13 -100° | 2.1 |
| 4 | C1-O2-C3-C4 -1°; C5-C6-C7-C8 -23°; C6-C7-C8-O9 112°; C7-C8-N10-C11 10°; C8-N10-C12-S13 -83° | 3.1 |